## Tautomeric equilibria (computed, isolated molecules, 298.15 K, machine-learned potential, ±0.02 eV)

tautomer A	tautomer B	ΔH (A to B) (eV)	ΔG (A to B) (eV)
O=C(O)CC(=O)CC(=O)O	O=C(C=C(O)O)C=C(O)O	0.492	0.584
O=C(O)CC(=O)CC(=O)O	O=C(O)C=C(O)CC(=O)O	-0.046	-0.026
O=C(O)CC(=O)CC(=O)O	O=C(O)C=C(O)C=C(O)O	0.746	0.791
O=C(O)CC(=O)CC(=O)O	O=C(O)CC(=O)C=C(O)O	0.266	0.286
C#CC(=O)CCC(=O)C1CC1	C#CC(=O)CCC(O)=C1CC1	1.041	1.040
C#CC(=O)CCC(=O)C1CC1	C#CC(=O)CC=C(O)C1CC1	0.581	0.601
C#CC(=O)CCC(=O)C1CC1	C#CC(O)=CCC(=O)C1CC1	0.379	0.370
C#CC(=O)CCC(=O)C1CC1	C#CC(O)=CC=C(O)C1CC1	0.735	0.754
C#CC(=O)CCC(=O)c1ccco1	C#CC(O)=CC=C(O)c1ccco1	0.555	0.544
C#CC(=O)CCC(=O)c1ccco1	C#CC(O)=CCC(=O)c1ccco1	0.386	0.401
C#CC(=O)CCC(=O)c1ccco1	C#CC(=O)CC=C(O)c1ccco1	0.411	0.429
C#CC(=O)CCC=O	C#CC(O)=CCC=O	0.383	0.411
C#CC(=O)CCC=O	C#CC(=O)CC=CO	0.382	0.397
C#CC(=O)CCC=O	C#CC(O)=CC=CO	0.474	0.510
C#CCC(=O)CCC(=O)[Si](C)(C)C	C#CCC(O)=CCC(=O)[Si](C)(C)C	0.411	0.442
C#CCC(=O)CCC(=O)[Si](C)(C)C	C#CC=C(O)CCC(=O)[Si](C)(C)C	0.206	0.221
C#CCC(=O)CCC(=O)[Si](C)(C)C	C#CCC(=O)CC=C(O)[Si](C)(C)C	0.202	0.230
C#CCC(=O)CCC(=O)[Si](C)(C)C	C#CCC(O)=CC=C(O)[Si](C)(C)C	0.533	0.570
C#CCC(=O)CCC=O	C#CCC(O)=CC=CO	0.708	0.715
C#CCC(=O)CCC=O	C#CC=C(O)CC=CO	0.517	0.551
C#CCC(=O)CCC=O	C#CCC(O)=CCC=O	0.412	0.440
C#CCC(=O)CCC=O	C#CC=C(O)CCC=O	0.210	0.216
C=C(C)C(=O)CCC(=O)C(=O)O	CC(C)=C(O)C=CC(=O)C(=O)O	0.349	0.303
C=C(C)C(=O)CCC(=O)C(=O)O	C=C(C)C(O)=CCC(=O)C(=O)O	0.429	0.447
C=C(C)C(=O)CCC(=O)C(=O)O	C=C(C)C(=O)C=CC(O)C(=O)O	0.507	0.483
C=C(C)C(=O)CCC(=O)C(=O)O	C=C(C)C(O)=CC=C(O)C(=O)O	0.364	0.366
C=C(C)C(=O)CCC(=O)OC	C=C(C)C(=O)CC=C(O)OC	1.082	1.094
C=C(C)C(=O)CCC(=O)OC	COC(=O)C=CC(=O)C(C)C	0.125	0.102
C=C(C)C(=O)CCC(=O)OC	C=C(C)C(O)=CC=C(O)OC	1.338	1.338
C=C(C)C(=O)CCC(=O)OC	COC(=O)C=CC(O)=C(C)C	0.351	0.336
C=C(C)C(=O)CCC(=O)c1ccc(N)cc1	C=C(C)C(O)=CCC(=O)C1=CCC(=N)C=C1	1.541	1.558
C=C(C)C(=O)CCC(=O)c1ccc(N)cc1	C=C(C)C(O)=CC=C(O)C1C=CC(=N)C=C1	1.917	1.929
C=C(C)C(=O)CCC(=O)c1ccc(N)cc1	C=C(C)C(=O)CC=C(O)c1ccc(N)cc1	0.444	0.461
C=C(C)C(=O)CCC(=O)c1ccc(N)cc1	C=C(C)C(=O)CC=C(O)C1=CCC(=N)C=C1	1.637	1.635
C=C(C)C(=O)CCC=O	C=C(C)C(=O)CC=CO	0.305	0.336
C=C(C)C(=O)CCC=O	C=C(C)C(O)=CCC=O	0.394	0.431
C=C(C)C(=O)CCC=O	CC(C)C(=O)C=CC=O	0.076	0.064
C=C(C)C(=O)CCC=O	CC(C)=C(O)C=CC=O	0.323	0.315
C=CC(=O)CCC(=O)Cc1ccccc1	CCC(=O)C=CC(O)=Cc1ccccc1	0.196	0.206
C=CC(=O)CCC(=O)Cc1ccccc1	C=CC(O)=CC=C(O)Cc1ccccc1	0.599	0.627
C=CC(=O)CCC(=O)Cc1ccccc1	C=CC(=O)CC=C(O)Cc1ccccc1	0.394	0.423
C=CC(=O)CCC(=O)Cc1ccccc1	CC=C(O)C=CC(O)=Cc1ccccc1	0.496	0.489
C=CC(=O)CCC=O	C=CC(O)=CCC=O	0.325	0.361
C=CC(=O)CCC=O	CC=C(O)C=CC=O	0.156	0.169
C=CC(=O)CCC=O	C=CC(=O)CC=CO	0.318	0.342
C=CC(=O)CCC=O	C=CC(O)=CC=CO	0.509	0.540